Bond dissociation enthalpy by substituent (calculated, isolated molecules, 298.15 K, machine-learned potential, ±0.6 kcal/mol)

| substituent | molecule | product | bond dissociation enthalpy (kcal/mol) |
| --- | --- | --- | --- |
| vinyl | C=CCC(=O)CC#N | [CH2]C=C + N#CC[C]=O | 71.8 |
| ethynyl | C#CCC(=O)CC#N | C#C[CH2] + N#CC[C]=O | 73.6 |
| 4-(trifluoromethyl)phenyl | N#CCC(=O)Cc1ccc(C(F)(F)F)cc1 | N#CC[C]=O + [CH2]c1ccc(C(F)(F)F)cc1 | 74.3 |
| phenyl | N#CCC(=O)Cc1ccccc1 | N#CC[C]=O + [CH2]c1ccccc1 | 75.2 |
| cyano | N#CCC(=O)CC#N | [CH2]C#N + N#CC[C]=O | 75.3 |
| cyclopropyl | N#CCC(=O)CC1CC1 | N#CC[C]=O + [CH2]C1CC1 | 83.9 |
| trifluoromethyl | N#CCC(=O)CC(F)(F)F | N#CC[C]=O + [CH2]C(F)(F)F | 84.7 |
| methyl | CCC(=O)CC#N | [CH2]C + N#CC[C]=O | 86.7 |

| substituent | molecule | product | bond dissociation enthalpy (kcal/mol) |
| --- | --- | --- | --- |
| H | CSSCc1ccc([N+](=O)[O-])cc1 | C[S] + O=[N+]([O-])c1ccc(C[S])cc1 | 67.2 |
| fluoro | O=[N+]([O-])c1ccc(CSSCF)cc1 | O=[N+]([O-])c1ccc(C[S])cc1 + FC[S] | 67.3 |
| tert-butyl | CC(C)(C)CSSCc1ccc([N+](=O)[O-])cc1 | CC(C)(C)C[S] + O=[N+]([O-])c1ccc(C[S])cc1 | 67.9 |
| carboxy | O=C(O)CSSCc1ccc([N+](=O)[O-])cc1 | O=C(O)C[S] + O=[N+]([O-])c1ccc(C[S])cc1 | 69.3 |
| propynyl | CC#CCSSCc1ccc([N+](=O)[O-])cc1 | CC#CC[S] + O=[N+]([O-])c1ccc(C[S])cc1 | 69.6 |
| methylsulfonyl | CS(=O)(=O)CSSCc1ccc([N+](=O)[O-])cc1 | CS(=O)(=O)C[S] + O=[N+]([O-])c1ccc(C[S])cc1 | 70.4 |
| 2-thienyl | O=[N+]([O-])c1ccc(CSSCc2cccs2)cc1 | O=[N+]([O-])c1ccc(C[S])cc1 + [S]Cc1cccs1 | 71.5 |

| substituent | molecule | product | bond dissociation enthalpy (kcal/mol) |
| --- | --- | --- | --- |
| tert-butyl | C=CC(OC(C)=N)C(C)(C)C | C=[C]C(OC(C)=N)C(C)(C)C + [H] | 107.8 |
| methyl | C=CC(C)OC(C)=N | C=[C]C(C)OC(C)=N + [H] | 109.4 |
| 4-nitrophenyl | C=CC(OC(C)=N)c1ccc([N+](=O)[O-])cc1 | C=[C]C(OC(C)=N)c1ccc([N+](=O)[O-])cc1 + [H] | 109.5 |
| isopropenyl | C=CC(OC(C)=N)C(=C)C | C=[C]C(OC(C)=N)C(=C)C + [H] | 109.8 |
| acetyl | C=CC(OC(C)=N)C(C)=O | C=[C]C(OC(C)=N)C(C)=O + [H] | 109.8 |
| propargyl | C#CCC(C=C)OC(C)=N | C#CCC([C]=C)OC(C)=N + [H] | 110.1 |
| cyano | C=CC(C#N)OC(C)=N | C=[C]C(C#N)OC(C)=N + [H] | 111.0 |
| hydroxy | C=CC(O)OC(C)=N | C=[C]C(O)OC(C)=N + [H] | 111.4 |